Calculated conformers (gas phase, atoms numbered as in the SMILES, hydrogens last, from a machine-learned potential, ±0.1 kcal/mol):

O=S(=O)(/C=C\C1(O)CCC1)[C@H]1C[C@H]2COCS[C@H]2C1:

conformer: shape, ΔE (kcal/mol)
- 1: O1-S2-C4-C5 -35°; C4-C5-C6-O7 -15°; C5-C6-O7-H22 59°; O1-S2-C11-C12 174°; C12 on C13 axial; C19 on C18 equatorial; hydrogen bond O7-H···O1 1.83 Å, 0.00
- 2: O1-S2-C4-C5 -7°; C4-C5-C6-O7 -45°; C5-C6-O7-H22 72°; O1-S2-C11-C12 -60°; C12 on C13 axial; C19 on C18 equatorial; hydrogen bond O7-H···O1 1.83 Å, 0.88
- 3: O1-S2-C4-C5 10°; C4-C5-C6-O7 50°; C5-C6-O7-H22 -68°; O1-S2-C11-C12 -66°; C12 on C13 equatorial; C19 on C18 axial; hydrogen bond O7-H···O1 1.86 Å, 0.89
- 4: O1-S2-C4-C5 -126°; C4-C5-C6-O7 57°; C5-C6-O7-H22 -69°; O1-S2-C11-C12 -172°; C12 on C13 axial; C19 on C18 equatorial; hydrogen bond O7-H···O3 1.89 Å, 0.95

CCc1cscc1Br:

- 1: C1-C2-C3-C4 0°, 0.00
- 2: C1-C2-C3-C4 -98°, 0.06